**Conformers, computed (gas phase, atoms numbered as in the SMILES, hydrogens last, machine-learned potential, ±0.1 kcal/mol)**

**C[Si](C)(C)[C@@H]1CSc2cnsc2[C@@H]1NOC(N)=O**

conformer	shape	relative energy (kcal/mol)
1	C1-Si2-C5-C6 166°; C12-C13-N14-O15 58°; C13-N14-O15-C16 -113°; N14-O15-C16-N17 -177°; O15-C16-N17-H34 -19°; hydrogen bond N14-H···O18 1.96 Å	0.00
2	C1-Si2-C5-C6 41°; C12-C13-N14-O15 -49°; C13-N14-O15-C16 103°; N14-O15-C16-N17 -173°; O15-C16-N17-H34 24°; hydrogen bond N14-H···O18 2.00 Å	1.10
3	C1-Si2-C5-C6 -67°; C12-C13-N14-O15 63°; C13-N14-O15-C16 91°; N14-O15-C16-N17 -174°; O15-C16-N17-H34 -168°; hydrogen bond N14-H···O18 2.07 Å	1.38
4	C1-Si2-C5-C6 -149°; C12-C13-N14-O15 168°; C13-N14-O15-C16 -89°; N14-O15-C16-N17 176°; O15-C16-N17-H34 14°; hydrogen bond N14-H···O18 2.08 Å	2.09

**C[Si](C)(C)[C@@H]1Cc2nncnc2N[C@@H]1Oc1ncc(C(=O)O)o1**

conformer	shape	relative energy (kcal/mol)
1	C1-Si2-C5-C6 164°; N13-C14-O15-C16 66°; C14-O15-C16-N17 -1°; C18-C19-C20-O21 179°; C19-C20-O22-H40 -180°	0.00
2	C1-Si2-C5-C6 -79°; N13-C14-O15-C16 68°; C14-O15-C16-N17 -2°; C18-C19-C20-O21 0°; C19-C20-O22-H40 180°	0.13
3	C1-Si2-C5-C6 -80°; N13-C14-O15-C16 67°; C14-O15-C16-N17 -179°; C18-C19-C20-O21 179°; C19-C20-O22-H40 180°	3.11

**C[Si](C)(C)[C@@H]1Cc2nncnc2N[C@H]1Oc1ncc(C(=O)O)o1**

conformer	shape	relative energy (kcal/mol)
1	C1-Si2-C5-C6 45°; N13-C14-O15-C16 -158°; C14-O15-C16-N17 1°; C18-C19-C20-O21 -1°; C19-C20-O22-H40 -180°	0.00
2	C1-Si2-C5-C6 -157°; N13-C14-O15-C16 -67°; C14-O15-C16-N17 6°; C18-C19-C20-O21 -180°; C19-C20-O22-H40 180°	2.21
3	C1-Si2-C5-C6 -154°; N13-C14-O15-C16 -68°; C14-O15-C16-N17 7°; C18-C19-C20-O21 0°; C19-C20-O22-H40 -180°	2.33
4	C1-Si2-C5-C6 169°; N13-C14-O15-C16 -158°; C14-O15-C16-N17 1°; C18-C19-C20-O21 0°; C19-C20-O22-H40 0°	2.62

**C[Si](C)(C)[C@@H]1Cc2nscc2[C@H](Cl)C1**

conformer	shape	relative energy (kcal/mol)
1	C1-Si2-C5-C6 -172°	0.00
2	C1-Si2-C5-C6 67°	4.17

**C[Si](C)(C)[C@@H]1Cc2ocnc2CO1**

conformer	shape	relative energy (kcal/mol)
1	C1-Si2-C5-C6 -54°	0.00
2	C1-Si2-C5-C6 46°	2.35

**C[Si](C)(C)[C@@H]1N[C@@H](O)N(C(N)=O)[C@@H]1Cl**

conformer	shape	relative energy (kcal/mol)
1	C1-Si2-C5-N6 -75°; N6-C7-O8-H27 172°; C7-N9-C10-N11 -176°; N9-C10-N11-H28 171°; hydrogen bond O8-H···O12 2.13 Å	0.00
2	C1-Si2-C5-N6 -73°; N6-C7-O8-H27 177°; C7-N9-C10-N11 -179°; N9-C10-N11-H28 171°; hydrogen bond O8-H···O12 2.20 Å	0.87
3	C1-Si2-C5-N6 164°; N6-C7-O8-H27 -50°; C7-N9-C10-N11 8°; N9-C10-N11-H28 170°; hydrogen bond N11-H···O8 2.16 Å	1.63